Bond lengths and angles, computed (isolated molecules, atoms numbered as in the SMILES, hydrogens last):

**O=P(O)(O)O[C@@H]1CCC[C@@H](C(F)(F)F)C1**

bond: length (Å)
O1=P2: 1.458
P2-O3: 1.578
P2-O4: 1.585
P2-O5: 1.562
O5-C6: 1.452
C6-C7: 1.516
C7-C8: 1.524
C8-C9: 1.525
C9-C10: 1.528
C10-C11: 1.508
C11-F12: 1.344
C11-F13: 1.340
C11-F14: 1.336
C10-C15: 1.527
C15-C6: 1.521

angle: value (degrees)
O1-P2-O3: 114.0
O1-P2-O4: 114.1
O1-P2-O5: 118.9
O3-P2-O4: 105.6
O3-P2-O5: 100.4
O4-P2-O5: 102.0
P2-O5-C6: 123.0
O5-C6-C7: 105.5
O5-C6-C15: 111.7
C7-C6-C15: 111.8
C6-C7-C8: 111.4
C7-C8-C9: 111.2
C8-C9-C10: 110.7
C9-C10-C11: 110.9

**O=P(O)(O)O[C@@H]1CCC[C@H](C(F)(F)F)C1**

bond: length (Å)
O1=P2: 1.457
P2-O3: 1.577
P2-O4: 1.582
P2-O5: 1.566
O5-C6: 1.448
C6-C7: 1.514
C7-C8: 1.525
C8-C9: 1.525
C9-C10: 1.528
C10-C11: 1.509
C11-F12: 1.339
C11-F13: 1.340
C11-F14: 1.340
C10-C15: 1.528
C15-C6: 1.515

angle: value (degrees)
O1-P2-O3: 115.4
O1-P2-O4: 114.9
O1-P2-O5: 117.1
O3-P2-O4: 103.3
O3-P2-O5: 102.1
O4-P2-O5: 102.0
P2-O5-C6: 117.9
O5-C6-C7: 109.4
O5-C6-C15: 107.1
C7-C6-C15: 112.4
C6-C7-C8: 110.1
C7-C8-C9: 111.2
C8-C9-C10: 110.3
C9-C10-C11: 111.3

**C/C(=C/C(N)=O)c1cccs1**

bond: length (Å)
C1-C2: 1.502
C2=C3: 1.342
C3-C4: 1.493
C4-N5: 1.361
C4=O6: 1.218
C2-C7: 1.469
C7:C8: 1.372
C8:C9: 1.419
C9:C10: 1.367
C10:S11: 1.710
S11:C7: 1.727

angle: value (degrees)
C1-C2-C3: 120.8
C1-C2-C7: 116.5
C3-C2-C7: 122.6
C2-C3-C4: 127.3
C3-C4-N5: 116.3
C3-C4-O6: 121.0
N5-C4-O6: 122.6
C2-C7-C8: 128.3
C2-C7-S11: 121.1
C8-C7-S11: 110.5
C7-C8-C9: 113.1
C8-C9-C10: 112.4
C9-C10-S11: 111.7
C10-S11-C7: 92.3

**CC(=O)N[C@@H]1CCC[C@@H]2CC[C@]21O**

bond: length (Å)
C1-C2: 1.510
C2=O3: 1.219
C2-N4: 1.359
N4-C5: 1.452
C5-C6: 1.537
C6-C7: 1.539
C7-C8: 1.539
C8-C9: 1.509
C9-C10: 1.545
C10-C11: 1.561
C11-C12: 1.540
C12-O13: 1.430
C12-C5: 1.515
C12-C9: 1.525

angle: value (degrees)
C1-C2-O3: 122.0
C1-C2-N4: 115.9
O3-C2-N4: 122.1
C2-N4-C5: 121.8
N4-C5-C6: 109.4
N4-C5-C12: 113.8
C6-C5-C12: 106.4
C5-C6-C7: 114.6
C6-C7-C8: 114.3
C7-C8-C9: 104.9
C8-C9-C10: 132.8
C8-C9-C12: 112.2
C10-C9-C12: 87.9
C9-C10-C11: 86.3

**CC(=O)N[C@@H]1CCC[C@H]2CC[C@@]21O**

bond: length (Å)
C1-C2: 1.509
C2=O3: 1.220
C2-N4: 1.358
N4-C5: 1.450
C5-C6: 1.540
C6-C7: 1.541
C7-C8: 1.540
C8-C9: 1.509
C9-C10: 1.545
C10-C11: 1.561
C11-C12: 1.540
C12-O13: 1.430
C12-C5: 1.523
C12-C9: 1.525

angle: value (degrees)
C1-C2-O3: 122.0
C1-C2-N4: 115.9
O3-C2-N4: 122.1
C2-N4-C5: 121.4
N4-C5-C6: 110.8
N4-C5-C12: 112.5
C6-C5-C12: 106.0
C5-C6-C7: 115.3
C6-C7-C8: 113.9
C7-C8-C9: 104.8
C8-C9-C10: 132.9
C8-C9-C12: 112.5
C10-C9-C12: 87.8
C9-C10-C11: 86.2

**O=[N+]([O-])c1cnncn1**

bond: length (Å)
O1=N2: 1.224
N2-O3: 1.211
N2-C4: 1.488
C4:C5: 1.390
C5:N6: 1.329
N6:N7: 1.331
N7:C8: 1.329
C8:N9: 1.340
N9:C4: 1.302

angle: value (degrees)
O1-N2-O3: 126.7
O1-N2-C4: 115.4
O3-N2-C4: 117.9
N2-C4-C5: 119.7
N2-C4-N9: 117.0
C5-C4-N9: 123.4
C4-C5-N6: 119.5
C5-N6-N7: 118.7
N6-N7-C8: 118.4
N7-C8-N9: 126.5
C8-N9-C4: 113.5